Calculated geometry and vibrations (isolated molecules, Å, at the energy minimum)

O=C(/C=C\c1ccc(C(F)(F)F)cc1)CB(O)O, C11H10BF3O3:

Harmonic vibrations (cm^-1): 8, 22, 33, 42, 67, 86, 99, 149, 177, 213, 235, 271, 306, 338, 389, 395, 413, 428, 454, 462, 496, 535, 584, 593, 594, 616, 639, 642, 720, 749, 758, 768, 781, 815, 847, 850, 861, 883, 903, 981, 996, 998, 1035, 1037, 1090, 1104, 1112, 1128, 1150, 1180, 1200, 1207, 1209, 1246, 1308, 1330, 1343, 1358, 1372, 1420, 1440, 1450, 1464, 1556, 1618, 1662, 1674, 1703, 3038, 3138, 3152, 3181, 3187, 3188, 3212, 3213, 3708, 3851
Zero-point energy: 529.1 kJ/mol
Entropy at 298.15 K (vibrations below 60 cm^-1 counted as 60): 549.8 J/(mol K)
Rotational constants (GHz): 0.730, 0.186, 0.168

28
O=C(/C=C\c1ccc(C(F)(F)F)cc1)CB(O)O C11H10BF3O3
O 1.7045 3.2182 0.4162
C 1.3922 2.0565 0.6414
C 2.4422 1.0104 0.5217
C 2.3019 -0.2512 0.0889
C 1.0917 -0.8671 -0.4771
C 0.7460 -2.1722 -0.1169
C -0.3943 -2.7704 -0.6324
C -1.1884 -2.0715 -1.5356
C -2.3910 -2.7353 -2.1386
F -2.9387 -3.6259 -1.3060
F -3.3395 -1.8506 -2.4609
F -2.0763 -3.3955 -3.2627
C -0.8404 -0.7846 -1.9300
C 0.2961 -0.1882 -1.4026
C 0.0178 1.7183 1.1444
B -0.4010 2.6382 2.3738
O -1.2534 2.1114 3.2930
O 0.0359 3.9132 2.5010
H 3.4268 1.3584 0.8079
H 3.1778 -0.8895 0.1228
H 1.3654 -2.7131 0.5856
H -0.6689 -3.7712 -0.3331
H -1.4526 -0.2545 -2.6449
H 0.5808 0.8046 -1.7232
H -0.0970 0.6622 1.3719
H -0.6944 1.9611 0.3492
H -1.4804 2.7531 3.9699
H 0.6371 4.1351 1.7763

O=C(/C=C/c1ccc(Cl)cc1)CC(F)(F)F, C11H8ClF3O:

Harmonic vibrations (cm^-1): 16, 20, 42, 55, 82, 98, 168, 171, 211, 228, 309, 338, 347, 376, 413, 430, 490, 498, 524, 542, 578, 630, 644, 696, 716, 753, 827, 836, 851, 864, 883, 922, 962, 966, 983, 1017, 1033, 1073, 1121, 1125, 1184, 1198, 1207, 1228, 1284, 1298, 1311, 1325, 1344, 1362, 1373, 1438, 1470, 1531, 1612, 1642, 1663, 1749, 3081, 3157, 3160, 3186, 3192, 3202, 3215, 3216
Zero-point energy: 439.4 kJ/mol
Entropy at 298.15 K (vibrations below 60 cm^-1 counted as 60): 516.6 J/(mol K)
Rotational constants (GHz): 1.268, 0.150, 0.139

24
O=C(/C=C/c1ccc(Cl)cc1)CC(F)(F)F C11H8ClF3O
O -1.4783 1.3369 2.5530
C -0.4757 1.5709 1.9106
C -0.1307 0.8520 0.6666
C -0.8999 -0.1656 0.2483
C -0.7016 -0.9826 -0.9437
C -1.5793 -2.0443 -1.1806
C -1.4381 -2.8634 -2.2928
C -0.4029 -2.6149 -3.1819
Cl -0.2072 -3.6248 -4.5700
C 0.4842 -1.5623 -2.9755
C 0.3313 -0.7546 -1.8617
C 0.4727 2.6691 2.3735
C 1.8079 2.1501 2.8424
F 2.5438 3.1375 3.3625
F 1.6733 1.2115 3.7811
F 2.5236 1.6120 1.8438
H 0.7551 1.1636 0.1316
H -1.7560 -0.4139 0.8667
H -2.3828 -2.2311 -0.4809
H -2.1177 -3.6831 -2.4709
H 1.2801 -1.3861 -3.6835
H 1.0237 0.0612 -1.7098
H 0.6664 3.3733 1.5646
H 0.0080 3.1886 3.2066

O=C(/C=C/c1ccc(Cl)cc1)CCF, C11H10ClFO:

Harmonic vibrations (cm^-1): 22, 39, 57, 80, 112, 130, 138, 174, 217, 268, 339, 341, 390, 412, 444, 487, 509, 567, 634, 646, 709, 718, 794, 837, 838, 858, 871, 885, 966, 983, 1006, 1033, 1055, 1079, 1101, 1122, 1126, 1200, 1202, 1232, 1235, 1281, 1316, 1317, 1324, 1354, 1365, 1433, 1438, 1478, 1526, 1532, 1612, 1642, 1679, 1720, 3050, 3088, 3093, 3147, 3158, 3182, 3184, 3199, 3216, 3217
Zero-point energy: 480.9 kJ/mol
Entropy at 298.15 K (vibrations below 60 cm^-1 counted as 60): 492.4 J/(mol K)
Rotational constants (GHz): 2.169, 0.171, 0.159

24
O=C(/C=C/c1ccc(Cl)cc1)CCF C11H10ClFO
O 1.0775 -2.9793 1.5959
C 1.1131 -1.7985 1.2953
C 0.0905 -1.2402 0.3931
C 0.0510 0.0449 0.0066
C -0.9401 0.6561 -0.8780
C -1.9895 -0.0670 -1.4580
C -2.9117 0.5547 -2.2829
C -2.7902 1.9174 -2.5379
Cl -3.9437 2.6946 -3.5628
C -1.7592 2.6593 -1.9812
C -0.8423 2.0219 -1.1555
C 2.1979 -0.8975 1.8427
C 3.1385 -1.6592 2.7456
F 4.1063 -0.7800 3.2164
H -0.6433 -1.9636 0.0624
H 0.8145 0.7219 0.3740
H -2.0923 -1.1253 -1.2661
H -3.7213 -0.0038 -2.7284
H -1.6799 3.7154 -2.1905
H -0.0363 2.5957 -0.7171
H 1.7433 -0.0729 2.3949
H 2.7572 -0.4548 1.0165
H 3.6421 -2.4615 2.2123
H 2.6178 -2.0785 3.6028

O=C(/C=C\c1ccc(Cl)cc1)CCF, C11H10ClFO:

Harmonic vibrations (cm^-1): 33, 35, 66, 78, 109, 145, 185, 214, 276, 305, 319, 356, 412, 425, 463, 484, 569, 589, 627, 641, 692, 747, 756, 784, 827, 845, 862, 892, 970, 990, 995, 1004, 1034, 1066, 1099, 1119, 1127, 1145, 1201, 1213, 1232, 1253, 1292, 1312, 1335, 1394, 1420, 1432, 1440, 1452, 1510, 1529, 1609, 1642, 1668, 1742, 3038, 3079, 3122, 3142, 3149, 3178, 3182, 3199, 3213, 3218
Zero-point energy: 481.4 kJ/mol
Entropy at 298.15 K (vibrations below 60 cm^-1 counted as 60): 481.6 J/(mol K)
Rotational constants (GHz): 1.044, 0.349, 0.281

24
O=C(/C=C\c1ccc(Cl)cc1)CCF C11H10ClFO
O -0.1992 3.3399 -0.0544
C 0.3764 2.2818 0.0953
C 1.2831 1.7766 -0.9714
C 1.3882 0.5269 -1.4501
C 0.5699 -0.6410 -1.1037
C 1.1520 -1.9129 -1.1166
C 0.4182 -3.0396 -0.7759
C -0.9211 -2.8940 -0.4341
Cl -1.8459 -4.2936 -0.0129
C -1.5318 -1.6474 -0.4391
C -0.7851 -0.5286 -0.7835
C 0.3100 1.5429 1.4218
C -0.9641 1.8253 2.1761
F -2.0330 1.2212 1.5213
H 1.8929 2.5535 -1.4156
H 2.1456 0.3528 -2.2066
H 2.1951 -2.0183 -1.3841
H 0.8708 -4.0199 -0.7753
H -2.5761 -1.5543 -0.1815
H -1.2709 0.4367 -0.8092
H 1.1549 1.9144 2.0104
H 0.4600 0.4735 1.2927
H -1.1657 2.8930 2.2147
H -0.9241 1.4111 3.1816

O=C(/C=C\c1ccc(Cl)cc1)C[N+](=O)[O-], C10H8ClNO3:

Harmonic vibrations (cm^-1): 28, 37, 55, 69, 78, 148, 163, 190, 215, 300, 320, 358, 418, 445, 466, 482, 500, 580, 623, 632, 640, 700, 732, 763, 764, 825, 846, 862, 894, 960, 971, 990, 993, 1008, 1033, 1119, 1127, 1134, 1202, 1205, 1218, 1250, 1312, 1336, 1359, 1410, 1420, 1439, 1452, 1529, 1607, 1621, 1642, 1665, 1765, 3102, 3155, 3177, 3183, 3185, 3194, 3216, 3219
Zero-point energy: 432.6 kJ/mol
Entropy at 298.15 K (vibrations below 60 cm^-1 counted as 60): 494.1 J/(mol K)
Rotational constants (GHz): 0.883, 0.309, 0.248

23
O=C(/C=C\c1ccc(Cl)cc1)C[N+](=O)[O-] C10H8ClNO3
O 0.2487 -2.6586 2.0086
C 0.5582 -1.5351 1.6923
C -0.0131 -0.3393 2.3625
C -0.5391 0.7432 1.7676
C -0.7461 0.9637 0.3322
C -0.6785 2.2667 -0.1733
C -0.8445 2.5181 -1.5265
C -1.0976 1.4544 -2.3855
Cl -1.3052 1.7595 -4.0728
C -1.1994 0.1550 -1.9074
C -1.0329 -0.0826 -0.5497
C 1.6693 -1.2853 0.6774
N 1.8501 -2.4938 -0.1663
O 2.8217 -3.1961 0.0495
O 0.9928 -2.6966 -1.0123
H -0.0275 -0.4078 3.4427
H -0.8826 1.5421 2.4150
H -0.4815 3.0901 0.5005
H -0.7826 3.5224 -1.9180
H -1.4103 -0.6580 -2.5856
H -1.1428 -1.0936 -0.1820
H 1.4423 -0.4534 0.0193
H 2.6008 -1.1152 1.2120

O=C(/C=C\c1ccc(Cl)cc1)C[SiH3], C10H11ClOSi:

Harmonic vibrations (cm^-1): 29, 38, 44, 71, 110, 125, 148, 186, 234, 306, 325, 365, 417, 465, 483, 485, 531, 578, 621, 633, 639, 699, 739, 754, 796, 827, 841, 849, 881, 892, 937, 964, 969, 970, 988, 991, 1034, 1093, 1121, 1126, 1154, 1182, 1200, 1235, 1277, 1310, 1334, 1417, 1435, 1448, 1530, 1608, 1642, 1670, 1727, 2254, 2262, 2277, 3066, 3134, 3151, 3180, 3183, 3189, 3214, 3215
Zero-point energy: 464.1 kJ/mol
Entropy at 298.15 K (vibrations below 60 cm^-1 counted as 60): 491.0 J/(mol K)
Rotational constants (GHz): 1.136, 0.279, 0.263

24
O=C(/C=C\c1ccc(Cl)cc1)C[SiH3] C10H11ClOSi
O 2.7053 1.8042 0.0202
C 1.9250 0.9195 -0.2758
C 1.1120 1.0433 -1.5227
C -0.2064 0.8383 -1.6539
C -1.1624 0.5192 -0.5851
C -1.0507 1.0713 0.6941
C -1.9603 0.7505 1.6924
C -2.9989 -0.1262 1.4070
Cl -4.1383 -0.5284 2.6435
C -3.1485 -0.6707 0.1378
C -2.2354 -0.3359 -0.8517
C 1.8515 -0.3588 0.5076
Si 3.1920 -1.5448 -0.0862
H 1.6783 1.3750 -2.3840
H -0.6328 0.9426 -2.6453
H -0.2589 1.7769 0.9064
H -1.8763 1.1817 2.6786
H -3.9707 -1.3397 -0.0672
H -2.3497 -0.7535 -1.8432
H 2.0354 -0.1462 1.5607
H 0.8856 -0.8490 0.3950
H 3.0681 -2.8151 0.6522
H 4.5196 -0.9536 0.1490
H 3.0164 -1.8006 -1.5293